# Bond dissociation enthalpies of CC#CC1CC1C(C)=O, calculated (isolated molecules, 298.15 K, ±2 kJ/mol)

bond: radicals formed; bond dissociation enthalpy (kJ/mol)
- C-C: CC#CC1CC1[C]=O + [CH3] (methyl radical); 358
- C-H: [CH2]C#CC1CC1C(C)=O + [H] (hydrogen atom); 377
- C-C: CC#CC1[CH]C1 + C[C]=O (acetyl radical); 400
- C-H: [CH2]C(=O)C1CC1C#CC + [H] (hydrogen atom); 403
- C-H: CC#C[C]1CC1C(C)=O + [H] (hydrogen atom); 420
- C-H: CC#CC1C[C]1C(C)=O + [H] (hydrogen atom); 444
- C-H: CC#CC1[CH]C1C(C)=O + [H] (hydrogen atom); 464
- C-C: [CH3] (methyl radical) + [C]#CC1CC1C(C)=O; 519
- C-C: [C]#CC + CC(=O)C1[CH]C1; 561